# Computed electron affinities of radicals (gas phase, 298.15 K, machine-learned potential, ±0.5 kcal/mol)

radical: anion; electron affinity (kcal/mol)
Cc1ccccc1[O]: Cc1ccccc1[O-]; 50.9
[CH2]C(=O)Oc1cc(C(=O)O)n[nH]1: [CH2-]C(=O)Oc1cc(C(=O)O)n[nH]1; 69.8
CC(=O)Oc1cc(C([O])=O)n[nH]1: CC(=O)Oc1cc(C(=O)[O-])n[nH]1; 80.5
CC(=O)OC1=CC(C(=O)O)=N[N]1: CC(=O)Oc1cc(C(=O)O)n[n-]1; 92.6